Isomers (calculated, gas phase, 298.15 K, ±1 kJ/mol)

**C5H7ClO**

| isomer | ΔH relative to the lowest isomer listed (kJ/mol) |
| --- | --- |
| O=C[C@H]1C[C@@H]1CCl | 0.0 |
| O=C[C@H]1C[C@H]1CCl | 1.1 |

**C20H28N2**

| isomer | ΔH relative to the lowest isomer listed (kJ/mol) |
| --- | --- |
| c1ccc(/N=N/[C@@H]2[C@H]3CCCCC[C@@H]3[C@H]3CCCC[C@H]32)cc1 | 0.0 |
| c1ccc(/N=N/[C@H]2[C@H]3CCCCC[C@@H]3[C@H]3CCCC[C@@H]32)cc1 | 2.6 |